Computed tautomers (gas phase, 298.15 K, ±1.4 to 3 kJ/mol):

tautomer A,tautomer B,ΔH (A to B) (kJ/mol),ΔG (A to B) (kJ/mol)
CC(C)C1CC(Cc2ccccc2)C(=O)O1,CC(C)C1CC(Cc2ccccc2)=C(O)O1,101,98
C=NOC(=O)CC(=C)C,C=NOC(O)=CC(=C)C,73,74
CN(C)NC(N)=S,CN(C)N=C(N)S,36,39
CN(C)NC(N)=S,CN(C)NC(=N)S,56,59
Oc1cccc(Cl)c1O,O=C1C=CC=C(Cl)C1O,104,102
Oc1cccc(Cl)c1O,O=C1C(Cl)=CC=CC1O,108,106